Bond strengths (calculated, isolated molecules, 298.15 K, some bonds left out, from a machine-learned potential, ±2 kJ/mol)

C[Si](C)(C)CSSCOc1ccccc1:

bond: radicals formed, bond dissociation enthalpy (kJ/mol)
- C-S: C[Si](C)(C)CS[S] + [CH2]Oc1ccccc1, 239
- C-S: [CH2][Si](C)(C)C + [S]SCOc1ccccc1, 256
- C-O: [CH2]SSC[Si](C)(C)C + [O]c1ccccc1, 258
- S-S: C[Si](C)(C)C[S] + [S]COc1ccccc1, 268
- C-Si: C[Si](C)C + [CH2]SSCOc1ccccc1, 366
- C-H: C[Si](C)(C)[CH]SSCOc1ccccc1 + [H], 383
- C-H: C[Si](C)(C)CSS[CH]Oc1ccccc1 + [H], 388
- C-Si: [CH3] + C[Si](C)CSSCOc1ccccc1, 388
- C-H: [CH2][Si](C)(C)CSSCOc1ccccc1 + [H], 425
- C-H: C[Si](C)(C)CSSCOc1[c]cccc1 + [H], 468
- C-H: C[Si](C)(C)CSSCOc1c[c]ccc1 + [H], 471
- C-H: C[Si](C)(C)CSSCOc1cc[c]cc1 + [H], 475

C=Cc1cccc(C2CO2)c1:

- C-H: C=Cc1cccc([C]2CO2)c1 + [H], 407
- C-H: C=[C]c1cccc(C2CO2)c1 + [H], 433
- C-H: C=Cc1cccc(C2[CH]O2)c1 + [H], 435
- C-C: C=Cc1c[c]ccc1 + [CH]1CO1, 459
- C-H: [CH]=Cc1cccc(C2CO2)c1 + [H], 464
- C-H: C=Cc1[c]ccc(C2CO2)c1 + [H], 471
- C-H: C=Cc1c[c]cc(C2CO2)c1 + [H], 472
- C-H: C=Cc1cc[c]c(C2CO2)c1 + [H], 474
- C-H: C=Cc1[c]c(C2CO2)ccc1 + [H], 474
- C-C: [CH]=C + [c]1cccc(C2CO2)c1, 485

CSc1ccncc1C:

- C-S: [CH3] + Cc1cnccc1[S], 284
- C-S: C[S] + Cc1[c]ccnc1, 352
- C-H: [CH2]c1cnccc1SC + [H], 364
- C-H: [CH2]Sc1ccncc1C + [H], 392
- C-C: CSc1[c]cncc1 + [CH3], 423
- C-H: CSc1ccn[c]c1C + [H], 447
- C-H: CSc1c[c]ncc1C + [H], 449
- C-H: CSc1[c]cncc1C + [H], 456

CCCC(C)C1CC1:

- C-C: [CH2]CC + C[CH]C1CC1, 359
- C-C: CCC[CH]C1CC1 + [CH3], 362
- C-C: [CH2]C + [CH2]C(C)C1CC1, 369
- C-C: [CH3] + [CH2]CC(C)C1CC1, 372
- C-H: CCC[C](C)C1CC1 + [H], 400
- C-C: C[CH]CCC + [CH]1CC1, 406
- C-H: C[CH]CC(C)C1CC1 + [H], 412
- C-H: CC[CH]C(C)C1CC1 + [H], 414
- C-H: [CH2]CCC(C)C1CC1 + [H], 424
- C-H: [CH2]C(CCC)C1CC1 + [H], 425
- C-H: CCCC(C)[C]1CC1 + [H], 445
- C-H: CCCC(C)C1[CH]C1 + [H], 455

CC(C)c1ccsn1:

- C-C: [CH3] + C[CH]c1ccsn1, 323
- C-H: C[C](C)c1ccsn1 + [H], 361
- C-C: C[CH]C + [c]1ccsn1, 423
- C-H: [CH2]C(C)c1ccsn1 + [H], 426
- C-H: CC(C)c1[c]csn1 + [H], 485
- C-H: CC(C)c1c[c]sn1 + [H], 488

CC(C)C1CCN(S(C)(=O)=O)C(=O)C1:

- N-S: CC(C)C1CC[N]C(=O)C1 + C[S](=O)=O, 314
- C-S: CC(C)C1CCN([S](=O)=O)C(=O)C1 + [CH3], 319
- C-C: C[CH]C + CS(=O)(=O)N1CC[CH]CC1=O, 357
- C-C: [CH3] + C[CH]C1CCN(S(C)(=O)=O)C(=O)C1, 367
- C-H: CC(C)C1[CH]C(=O)N(S(C)(=O)=O)CC1 + [H], 388
- C-H: CC(C)C1C[CH]N(S(C)(=O)=O)C(=O)C1 + [H], 393
- C-H: CC(C)[C]1CCN(S(C)(=O)=O)C(=O)C1 + [H], 401
- C-H: C[C](C)C1CCN(S(C)(=O)=O)C(=O)C1 + [H], 403
- C-H: CC(C)C1[CH]CN(S(C)(=O)=O)C(=O)C1 + [H], 415
- C-H: [CH2]C(C)C1CCN(S(C)(=O)=O)C(=O)C1 + [H], 425
- C-H: [CH2]S(=O)(=O)N1CCC(C(C)C)CC1=O + [H], 437

COCC1COC1=O:

- C-O: [CH3] + [O]CC1COC1=O, 355
- C-O: C[O] + [CH2]C1COC1=O, 358
- C-C: [CH2]OC + O=C1[CH]CO1, 364
- C-H: CO[CH]C1COC1=O + [H], 394
- C-H: [CH2]OCC1COC1=O + [H], 407
- C-H: COC[C]1COC1=O + [H], 413
- C-H: COCC1[CH]OC1=O + [H], 427

SC1CC1:

- S-H: [S]C1CC1 + [H], 348
- C-S: [SH] + [CH]1CC1, 349
- C-H: S[C]1CC1 + [H], 423
- C-H: SC1[CH]C1 + [H], 454